Relaxed molecules: calculated positions (nm); atoms in the order of the SMILES, hydrogens last

C1O[C@@H]1CSSC[C@H]1CO1

20
C1O[C@@H]1CSSC[C@H]1CO1
C 0.0194 -0.2864 0.0504
O -0.0570 -0.1665 0.0340
C 0.0842 -0.1603 0.0145
C 0.1298 -0.1323 -0.1252
S 0.0822 0.0328 -0.1847
S 0.1659 0.1580 -0.0481
C 0.0363 0.1782 0.0778
C -0.0897 0.2376 0.0227
C -0.2034 0.1521 -0.0099
O -0.2024 0.2305 0.1102
H 0.0257 -0.3232 0.1520
H 0.0034 -0.3610 -0.0265
H 0.1372 -0.1065 0.0923
H 0.2378 -0.1434 -0.1329
H 0.0819 -0.2007 -0.1954
H 0.0816 0.2455 0.1510
H 0.0142 0.0833 0.1264
H -0.0788 0.3322 -0.0291
H -0.1938 0.0453 0.0048
H -0.2746 0.1848 -0.0846

Bonds of each atom but hydrogen, with their lengths:
C1: O2 0.1431, C3 0.1462, H11 0.1082, H12 0.1083
O2: C1 0.1431, C3 0.1427
C3: C1 0.1462, O2 0.1427, C4 0.1496, H13 0.1084
C4: C3 0.1496, S5 0.1818, H14 0.1088, H15 0.1091
S5: C4 0.1818, S6 0.2033
S6: S5 0.2033, C7 0.1818
C7: S6 0.1818, C8 0.1498, H16 0.1093, H17 0.1089
C8: C7 0.1498, C9 0.1459, O10 0.1429, H18 0.1084
C9: C8 0.1459, O10 0.1434, H19 0.1082, H20 0.1083
O10: C8 0.1429, C9 0.1434

Angles: O2–C1–C3 59°, C1–O2–C3 62°, C1–C3–O2 59°, C1–C3–C4 122°, O2–C3–C4 116°, C3–C4–S5 113°, C4–S5–S6 103°, S5–S6–C7 104°, S6–C7–C8 113°, C7–C8–C9 120°, C7–C8–O10 115°, C9–C8–O10 60°, C8–C9–O10 59°, C8–O10–C9 61°

O=CN(Cc1cccs1)Cc1cccs1

26
O=CN(Cc1cccs1)Cc1cccs1
O 0.2246 0.2921 -0.1275
C 0.2340 0.1810 -0.0798
N 0.1295 0.1002 -0.0475
C 0.1502 -0.0292 0.0141
C 0.0914 -0.1417 -0.0655
C -0.0010 -0.2334 -0.0243
C -0.0344 -0.3278 -0.1254
C 0.0332 -0.3048 -0.2418
S 0.1372 -0.1694 -0.2291
C -0.0069 0.1458 -0.0684
C -0.0845 0.1519 0.0595
C -0.1948 0.0787 0.0938
C -0.2422 0.1077 0.2248
C -0.1659 0.2018 0.2875
S -0.0375 0.2563 0.1880
H 0.3310 0.1339 -0.0579
H 0.1045 -0.0309 0.1134
H 0.2577 -0.0425 0.0270
H -0.0437 -0.2326 0.0750
H -0.1053 -0.4081 -0.1127
H 0.0268 -0.3593 -0.3344
H 0.0005 0.2432 -0.1163
H -0.0583 0.0771 -0.1361
H -0.2396 0.0065 0.0271
H -0.3282 0.0610 0.2701
H -0.1783 0.2424 0.3865

Bonds of each atom but hydrogen, with their lengths:
O1: C2 0.1213
C2: O1 0.1213, N3 0.1360, H16 0.1100
N3: C2 0.1360, C4 0.1448, C10 0.1453
C4: N3 0.1448, C5 0.1498, H17 0.1093, H18 0.1091
C5: C4 0.1498, C6 0.1365, S9 0.1721
C6: C5 0.1365, C7 0.1423, H19 0.1081
C7: C6 0.1423, C8 0.1366, H20 0.1079
C8: C7 0.1366, S9 0.1712, H21 0.1076
S9: C5 0.1721, C8 0.1712
C10: N3 0.1453, C11 0.1497, H22 0.1088, H23 0.1093
C11: C10 0.1497, C12 0.1368, S15 0.1721
C12: C11 0.1368, C13 0.1423, H24 0.1080
C13: C12 0.1423, C14 0.1364, H25 0.1078
C14: C13 0.1364, S15 0.1713, H26 0.1077
S15: C11 0.1721, C14 0.1713

Double bond: O1=C2
Aromatic bonds: C5:C6, C5:S9, C6:C7, C7:C8, C8:S9, C11:C12, C11:S15, C12:C13, C13:C14, C14:S15

Angles: O1–C2–N3 125°, C2–N3–C4 121°, C2–N3–C10 120°, C4–N3–C10 118°, N3–C4–C5 113°, C4–C5–C6 128°, C4–C5–S9 121°, C6–C5–S9 111°, C5–C6–C7 113°, C6–C7–C8 112°, C7–C8–S9 112°, C5–S9–C8 92°, N3–C10–C11 112°, C10–C11–C12 128°, C10–C11–S15 121°, C12–C11–S15 111°, C11–C12–C13 113°, C12–C13–C14 112°, C13–C14–S15 112°, C11–S15–C14 92°

CC(=O)OC(=S)CCO

17
CC(=O)OC(=S)CCO
C -0.0737 0.1826 0.1970
C 0.0063 0.1131 0.0917
O 0.1208 0.0781 0.1010
O -0.0694 0.0911 -0.0193
C -0.0042 0.0450 -0.1344
S 0.0843 0.1444 -0.2240
C -0.0305 -0.0999 -0.1581
C 0.0291 -0.1871 -0.0469
O 0.1689 -0.1766 -0.0386
H -0.1625 0.1242 0.2199
H -0.0129 0.1956 0.2857
H -0.1064 0.2791 0.1590
H 0.0119 -0.1282 -0.2540
H -0.1387 -0.1155 -0.1600
H 0.0065 -0.2911 -0.0699
H -0.0186 -0.1632 0.0487
H 0.1892 -0.0916 0.0023

Bonds of each atom but hydrogen, with their lengths:
C1: C2 0.1494, H10 0.1087, H11 0.1083, H12 0.1087
C2: C1 0.1494, O3 0.1201, O4 0.1361
O3: C2 0.1201
O4: C2 0.1361, C5 0.1401
C5: O4 0.1401, S6 0.1604, C7 0.1492
S6: C5 0.1604
C7: C5 0.1492, C8 0.1534, H13 0.1086, H14 0.1093
C8: C7 0.1534, O9 0.1404, H15 0.1089, H16 0.1095
O9: C8 0.1404, H17 0.0965

Double bonds: C2=O3, C5=S6

Angles: C1–C2–O3 126°, C1–C2–O4 111°, O3–C2–O4 123°, C2–O4–C5 118°, O4–C5–S6 121°, O4–C5–C7 112°, S6–C5–C7 128°, C5–C7–C8 112°, C7–C8–O9 113°

CN(C)COC(=O)OCS(C)(=O)=O

26
CN(C)COC(=O)OCS(C)(=O)=O
C -0.2040 -0.2722 0.0376
N -0.2315 -0.1335 0.0035
C -0.1646 -0.0931 -0.1194
C -0.2154 -0.0445 0.1107
O -0.0767 -0.0415 0.1640
C 0.0008 0.0542 0.1183
O -0.0299 0.1479 0.0487
O 0.1256 0.0327 0.1643
C 0.2226 0.1210 0.1140
S 0.2653 0.0864 -0.0595
C 0.1954 0.2186 -0.1531
O 0.1997 -0.0354 -0.0968
O 0.4080 0.0988 -0.0670
H -0.2371 -0.3359 -0.0442
H -0.2596 -0.2993 0.1273
H -0.0975 -0.2905 0.0553
H -0.0555 -0.1020 -0.1133
H -0.1996 -0.1564 -0.2007
H -0.1898 0.0102 -0.1421
H -0.2405 0.0569 0.0814
H -0.2729 -0.0774 0.1965
H 0.1921 0.2252 0.1221
H 0.3140 0.1018 0.1692
H 0.0879 0.2190 -0.1389
H 0.2409 0.3121 -0.1216
H 0.2219 0.1968 -0.2563

Bonds of each atom but hydrogen, with their lengths:
C1: N2 0.1455, H14 0.1088, H15 0.1090, H16 0.1095
N2: C1 0.1455, C3 0.1456, C4 0.1403
C3: N2 0.1456, H17 0.1096, H18 0.1088, H19 0.1087
C4: N2 0.1403, O5 0.1486, H20 0.1085, H21 0.1084
O5: C4 0.1486, C6 0.1314
C6: O5 0.1314, O7 0.1207, O8 0.1347
O7: C6 0.1207
O8: C6 0.1347, C9 0.1405
C9: O8 0.1405, S10 0.1820, H22 0.1089, H23 0.1085
S10: C9 0.1820, C11 0.1764, O12 0.1433, O13 0.1434
C11: S10 0.1764, H24 0.1084, H25 0.1086, H26 0.1088
O12: S10 0.1433
O13: S10 0.1434

Double bonds: C6=O7, S10=O12, S10=O13

Angles: C1–N2–C3 112°, C1–N2–C4 114°, C3–N2–C4 115°, N2–C4–O5 113°, C4–O5–C6 116°, O5–C6–O7 128°, O5–C6–O8 108°, O7–C6–O8 124°, C6–O8–C9 115°, O8–C9–S10 113°, C9–S10–C11 106°, C9–S10–O12 108°, C9–S10–O13 105°, C11–S10–O12 109°, C11–S10–O13 108°, O12–S10–O13 121°

O=C(O)CC(=O)/C=C(/O)Cc1ccccc1

28
O=C(O)CC(=O)/C=C(/O)Cc1ccccc1
O -0.3765 -0.2718 -0.4136
C -0.3405 -0.2307 -0.3066
O -0.3712 -0.2921 -0.1925
C -0.2606 -0.1013 -0.2961
C -0.1815 -0.0756 -0.1694
O -0.2103 -0.1334 -0.0643
C -0.0754 0.0218 -0.1805
C 0.0068 0.0558 -0.0783
O 0.1002 0.1484 -0.1033
C 0.0012 -0.0029 0.0609
C 0.1119 0.0457 0.1506
C 0.2336 -0.0225 0.1565
C 0.3369 0.0239 0.2374
C 0.3197 0.1392 0.3131
C 0.1990 0.2081 0.3077
C 0.0959 0.1616 0.2267
H -0.3245 -0.2451 -0.1199
H -0.3326 -0.0196 -0.3058
H -0.1962 -0.0952 -0.3837
H -0.0598 0.0702 -0.2758
H 0.1534 0.1619 -0.0237
H 0.0030 -0.1114 0.0518
H -0.0963 0.0205 0.1034
H 0.2470 -0.1125 0.0981
H 0.4304 -0.0303 0.2414
H 0.3997 0.1750 0.3763
H 0.1849 0.2975 0.3668
H 0.0019 0.2151 0.2230

Bonds of each atom but hydrogen, with their lengths:
O1: C2 0.1201
C2: O1 0.1201, O3 0.1332, C4 0.1524
O3: C2 0.1332, H17 0.0983
C4: C2 0.1524, C5 0.1516, H18 0.1093, H19 0.1089
C5: C4 0.1516, O6 0.1234, C7 0.1445
O6: C5 0.1234
C7: C5 0.1445, C8 0.1355, H20 0.1080
C8: C7 0.1355, O9 0.1339, C10 0.1512
O9: C8 0.1339, H21 0.0967
C10: C8 0.1512, C11 0.1505, H22 0.1089, H23 0.1089
C11: C10 0.1505, C12 0.1396, C16 0.1396
C12: C11 0.1396, C13 0.1392, H24 0.1081
C13: C12 0.1392, C14 0.1390, H25 0.1081
C14: C13 0.1390, C15 0.1391, H26 0.1081
C15: C14 0.1391, C16 0.1391, H27 0.1081
C16: C11 0.1396, C15 0.1391, H28 0.1082

Double bonds: O1=C2, C5=O6, C7=C8
Aromatic bonds: C11:C12, C11:C16, C12:C13, C13:C14, C14:C15, C15:C16

Angles: O1–C2–O3 122°, O1–C2–C4 121°, O3–C2–C4 117°, C2–C4–C5 118°, C4–C5–O6 121°, C4–C5–C7 116°, O6–C5–C7 124°, C5–C7–C8 124°, C7–C8–O9 117°, C7–C8–C10 125°, O9–C8–C10 118°, C8–C10–C11 113°, C10–C11–C12 121°, C10–C11–C16 121°, C12–C11–C16 119°, C11–C12–C13 121°, C12–C13–C14 120°, C13–C14–C15 120°, C14–C15–C16 120°, C11–C16–C15 121°

C#C[C@H]1CO[C@H](P(C)(C)=O)C1

24
C#C[C@H]1CO[C@H](P(C)(C)=O)C1
C -0.1186 0.3098 -0.2979
C -0.1054 0.2227 -0.2156
C -0.0884 0.1158 -0.1184
C -0.1380 -0.0200 -0.1674
O -0.0728 -0.1160 -0.0846
C 0.0459 -0.0585 -0.0288
P 0.0241 -0.0546 0.1530
C -0.0231 -0.2225 0.1956
C 0.1911 -0.0330 0.2173
O -0.0710 0.0496 0.1973
C 0.0579 0.0827 -0.0864
H -0.1308 0.3874 -0.3692
H -0.1391 0.1405 -0.0251
H -0.2453 -0.0329 -0.1564
H -0.1099 -0.0353 -0.2720
H 0.1317 -0.1212 -0.0549
H -0.0334 -0.2297 0.3038
H 0.0510 -0.2944 0.1610
H -0.1188 -0.2440 0.1487
H 0.1876 -0.0390 0.3260
H 0.2277 0.0657 0.1897
H 0.2591 -0.1091 0.1793
H 0.1015 0.1541 -0.0167
H 0.1169 0.0821 -0.1780

Bonds of each atom but hydrogen, with their lengths:
C1: C2 0.1206, H12 0.1061
C2: C1 0.1206, C3 0.1455
C3: C2 0.1455, C4 0.1527, C11 0.1534, H13 0.1090
C4: C3 0.1527, O5 0.1426, H14 0.1086, H15 0.1094
O5: C4 0.1426, C6 0.1432
C6: O5 0.1432, P7 0.1831, C11 0.1530, H16 0.1094
P7: C6 0.1831, C8 0.1795, C9 0.1802, O10 0.1479
C8: P7 0.1795, H17 0.1089, H18 0.1089, H19 0.1087
C9: P7 0.1802, H20 0.1089, H21 0.1088, H22 0.1089
O10: P7 0.1479
C11: C3 0.1534, C6 0.1530, H23 0.1089, H24 0.1090

Double bond: P7=O10
Triple bond: C1#C2

Angles: C1–C2–C3 179°, C2–C3–C4 114°, C2–C3–C11 114°, C4–C3–C11 101°, C3–C4–O5 105°, C4–O5–C6 110°, O5–C6–P7 107°, O5–C6–C11 107°, P7–C6–C11 111°, C6–P7–C8 104°, C6–P7–C9 104°, C6–P7–O10 113°, C8–P7–C9 106°, C8–P7–O10 115°, C9–P7–O10 114°, C3–C11–C6 102°